**Heats of reaction, calculated (gas phase, 298.15 K, machine-learned potential, ±4 kJ/mol)**

reaction: type; ΔH (kJ/mol); ΔG (kJ/mol)
- CC(C1CCNC1)C1Cc2ccnnc2C1 + ClCl ⇌ CC(C1CCNC1)C1Cc2nncc(Cl)c2C1 + Cl: chlorination of the aromatic ring; -125.6; -123.3
- CC(C1CCNC1)C1Cc2ccnnc2C1 + O[N+](=O)[O-] ⇌ CC(C1CCNC1)C1Cc2nncc([N+](=O)[O-])c2C1 + O: nitration of the aromatic ring with nitric acid; -112.2; -106.2
- CC(C1CCOCC1)C1CCCC1S + C ⇌ CC1CCCC1S + CCC1CCOCC1: exchange of groups with methane; 10.0; -5.3
- CC(C1CCOCC1)C1CCCC1S + ClCl ⇌ CC(C1CCCC1S)C1(Cl)CCOCC1 + Cl: chlorination of a saturated carbon; -121.9; -114.9
- CC(C1CCOc2nn[nH]c2CC1)C1CCc2cccnc21 + O[N+](=O)[O-] ⇌ CC(C1CCOc2nn[nH]c2CC1)C1CCc2c([N+](=O)[O-])ccnc21 + O: nitration of the aromatic ring with nitric acid; -116.4; -109.1
- CC(C1CCOc2nn[nH]c2CC1)C1CCc2cccnc21 + ClCl ⇌ CC(C1CCOc2nn[nH]c2CC1)C1CC(Cl)c2cccnc21 + Cl: chlorination of a saturated carbon; -123.4; -120.9
- CC(C1CCc2nccnc21)N1CCc2nnsc2C1 + ClCl ⇌ CC(Cl)(C1CCc2nccnc21)N1CCc2nnsc2C1 + Cl: chlorination of a saturated carbon; -134.5; -131.4
- CC(C1CCc2nccnc21)N1CCc2nnsc2C1 + O[N+](=O)[O-] ⇌ CC(C1CCc2ncc([N+](=O)[O-])nc21)N1CCc2nnsc2C1 + O: nitration of the aromatic ring with nitric acid; -112.6; -106.4